**Electron affinities of radicals, calculated (gas phase, 298.15 K, from a machine-learned potential, ±0.02 eV)**

{"radical": "COC(=O)C(C[NH])CS(C)=O", "anion": "COC(=O)C(C[NH-])CS(C)=O", "electron_affinity_ev": 1.609}
{"radical": "[CH2]C(=O)OCC(C)C1CC1", "anion": "[CH2-]C(=O)OCC(C)C1CC1", "electron_affinity_ev": 1.814}
{"radical": "[CH2]S(=O)CC(CN)C(=O)OC", "anion": "[CH2-]S(=O)CC(CN)C(=O)OC", "electron_affinity_ev": 1.891}
{"radical": "COC(=O)[C](CN)CS(C)=O", "anion": "COC(=O)[C-](CN)CS(C)=O", "electron_affinity_ev": 1.929}
{"radical": "COC(=O)C([CH]S(C)=O)CN", "anion": "COC(=O)C([CH-]S(C)=O)CN", "electron_affinity_ev": 1.996}
{"radical": "C#CCC([O])CCC", "anion": "C#CCC([O-])CCC", "electron_affinity_ev": 2.283}
{"radical": "[CH2]S(=O)(=O)c1ncn(C=CC2CCCCC2OC)n1", "anion": "[CH2-]S(=O)(=O)c1ncn(C=CC2CCCCC2OC)n1", "electron_affinity_ev": 2.517}
{"radical": "COC(=O)C1=Cc2cccc(N(C)C)c2[N]1", "anion": "COC(=O)c1cc2cccc(N(C)C)c2[n-]1", "electron_affinity_ev": 2.617}
{"radical": "[O]C(CCc1ccccc1)CON=O", "anion": "O=NOCC([O-])CCc1ccccc1", "electron_affinity_ev": 2.636}
{"radical": "[C]#CCC(O)CCC", "anion": "[C-]#CCC(O)CCC", "electron_affinity_ev": 3.226}
{"radical": "[C]#CCSCN(C)C", "anion": "[C-]#CCSCN(C)C", "electron_affinity_ev": 3.324}